Enthalpies of isomers, calculated (gas phase, 298.15 K)

C4H4F3N5O2 (±0.03 eV):

isomer: enthalpy above the lowest of these (eV)
- O=C(COC(F)(F)F)Nc1nnn[nH]1: 0.000
- COC(=O)n1nnc(NC(F)(F)F)n1: 0.446
- NCc1nc([N+](=O)[O-])nn1C(F)(F)F: 2.767
- O=C(N[C@](O)(F)C(F)F)c1nn[nH]n1: 0.102
- COc1nnn(C(=O)NC(F)(F)F)n1: 0.520
- O/N=C/n1nnc(COC(F)(F)F)n1: 2.414

C12H6ClF2N5O2S (±0.014 eV):

- O/N=C(/F)n1nnc2ccc(/C(=C/Cl)Oc3ccns3)c(F)c21: 0.000
- O/N=C(\F)n1nnc2ccc(/C(=C\Cl)Oc3ccns3)c(F)c21: 0.078
- O/N=C(\F)n1nnc2ccc(/C(=C/Cl)Oc3ccns3)c(F)c21: 0.051
- O/N=C(/F)n1nnc2ccc(/C(=C\Cl)Oc3ccns3)c(F)c21: 0.046

C11H12OS2 (±0.01 eV):

- C=C[C@H](S/C=C\[C@@H]1CO1)c1cccs1: 0.007
- C=C[C@H](S/C=C/[C@H]1CO1)c1cccs1: 0.006
- C=C[C@H](S/C=C\[C@H]1CO1)c1cccs1: 0.000
- C=C[C@H](S/C=C/[C@@H]1CO1)c1cccs1: 0.002

C6H14N2O (±0.018 eV):

- CCC[C@H](CN)C(N)=O: 0.000
- CC(C)CNCC(N)=O: 0.190
- CO[C@H]1CCN(CN)C1: 1.639
- CN(CC(C)(C)C)N=O: 2.556
- OCCNNC1CCC1: 2.812
- COC/C=N/CN(C)C: 2.419
- C[C@H](CCN)CC(N)=O: 0.022
- CC(=O)CC[C@H](N)CN: 0.659

C13H16O3 (±0.03 eV):

- C=C[C@H](C[C@@H](C=C)c1ccco1)C(=O)OC: 1.204
- Cc1ccc(COC(=O)OCC2CC2)cc1: 0.000
- C=C[C@H](OC/C=C\OC)Oc1ccccc1: 1.895

C11H10N2O2 (±0.03 eV):

- COc1ccc2ccc(C(N)=O)cc2n1: 0.091
- CC(=O)Oc1ccc2ccc(N)nc2c1: 0.005
- NCc1ccc2ccc(C(=O)O)cc2n1: 0.000
- CC(=O)Oc1ccc2ccc(N)cc2n1: 0.102

C16H30N2OS (±0.013 eV):

- C1CSCC[C@H](CCCN2CCO[C@@H]3NCC[C@H]3C2)C1: 0.193
- C1CSCC[C@H](CCCN2CCO[C@@H]3NCC[C@@H]3C2)C1: 0.000
- C1CSCC[C@H](CCCN2CCO[C@H]3NCC[C@@H]3C2)C1: 0.165
- C1CSCC[C@H](CCCN2CCO[C@H]3NCC[C@H]3C2)C1: 0.046

C9H18Si (±0.02 eV):

- CC(C)C=C=C[Si](C)(C)C: 0.525
- C=C(C)/C=C/C[Si](C)(C)C: 0.000
- CCC=C=CC[Si](C)(C)C: 0.738
- CC/C=C/C=C/[Si](C)(C)C: 0.096
- C=CC/C=C/C[Si](C)(C)C: 0.323